A distorted molecule, calculated positions (pm) and forces (nN, ±0.014). Atoms in the order of the SMILES, hydrogens last

CP(C)CO[N+](=O)[O-]

Energy above the relaxed shape: 320 zJ

Positions:
C1 129.8 87.7 -115.8
P2 35.8 145.3 8.6
C3 -127.9 139.0 -64.4
C4 28.3 -3.0 118.2
O5 -12.7 -133.6 24.0
N6 -15.2 -237.4 108.6
O7 -52.1 -329.9 29.8
O8 -6.5 -239.1 229.6
H9 105.6 5.1 -173.2
H10 155.6 166.5 -188.9
H11 234.5 57.3 -69.7
H12 -199.3 154.5 12.3
H13 -139.7 209.2 -132.0
H14 -142.5 43.6 -108.5
H15 -54.2 2.4 194.8
H16 116.7 -44.0 167.5

Forces:
C1 9.751 -0.429 -3.214
P2 -2.619 2.063 6.179
C3 0.939 -4.791 4.667
C4 -2.494 -2.445 -1.363
O5 2.695 7.627 5.109
N6 -4.977 -6.375 -5.467
O7 1.727 -0.644 4.554
O8 0.965 1.143 -1.770
H9 -1.777 -2.831 -1.378
H10 -0.225 -0.172 0.683
H11 -2.895 1.155 -1.338
H12 -1.367 0.153 1.177
H13 -0.656 5.664 -5.343
H14 -0.535 -1.387 -0.677
H15 1.261 0.077 -1.449
H16 0.209 1.194 -0.371